## Computed reaction enthalpies from bond strengths (gas phase, 298.15 K, bond dissociation enthalpies in kJ/mol, from a machine-learned potential, ±2 kJ/mol)

NC(=O)C1CCC(=O)CC1 + methane (C) → CC1CC(C(N)=O)CCC1=O + hydrogen ([H][H])
Broken: C-H in NC(=O)C1CCC(=O)CC1 390, C-H in methane (C) 438
Formed: C-C in CC1CC(C(N)=O)CCC1=O 349, H-H in hydrogen ([H][H]) 435
ΔH = 828 - 784 = 44 kJ/mol

NC1CC(Cl)CCC1=O + hydrogen fluoride (F) → O=C1CCC(Cl)CC1F + ammonia (N)
Broken: C-N in NC1CC(Cl)CCC1=O 334, F-H in hydrogen fluoride (F) 570
Formed: C-F in O=C1CCC(Cl)CC1F 430, N-H in ammonia (N) 449
ΔH = 904 - 879 = 25 kJ/mol